# Vibrations of COC(=O)N1C[C@H]2CCN[C@H]2[C@H]1[C@H](CCc1ncsn1)NO, C13H21N5O3S, computed (gas phase, harmonic)

Harmonic vibrations (cm^-1): 18, 24, 43, 56, 69, 77, 92, 118, 129, 140, 161, 180, 205, 214, 224, 247, 261, 284, 301, 309, 321, 370, 408, 448, 471, 508, 548, 569, 587, 601, 622, 652, 673, 678, 690, 700, 780, 791, 799, 833, 842, 844, 856, 860, 870, 881, 883, 942, 948, 958, 976, 991, 995, 1005, 1024, 1049, 1060, 1082, 1089, 1120, 1122, 1137, 1158, 1172, 1190, 1192, 1208, 1220, 1225, 1238, 1242, 1252, 1257, 1282, 1293, 1300, 1310, 1318, 1327, 1337, 1348, 1366, 1380, 1389, 1391, 1394, 1406, 1421, 1435, 1441, 1470, 1476, 1488, 1493, 1497, 1503, 1510, 1512, 1514, 1522, 1528, 1774, 2960, 2973, 3046, 3058, 3063, 3065, 3070, 3070, 3072, 3081, 3094, 3108, 3119, 3122, 3155, 3160, 3174, 3232, 3471, 3514, 3696
Zero-point energy: 225.6 kcal/mol
Entropy at 298.15 K (vibrations below 60 cm^-1 counted as 60): 622.8 J/(mol K)
Rotational constants (GHz): 0.409, 0.175, 0.133